Deprotonation enthalpies (calculated, gas phase, 298.15 K, machine-learned potential, ±2 kJ/mol)

COc1ccc(CC(C)=O)cc1

{"ion_formed": "COc1ccc([CH-]C(C)=O)cc1", "atom": "C", "deprotonation_enthalpy_kj_per_mol": 1473}
{"ion_formed": "[CH2-]C(=O)Cc1ccc(OC)cc1", "atom": "C", "deprotonation_enthalpy_kj_per_mol": 1523}

COc1ccc(NC(C)=O)cc1

{"ion_formed": "COc1ccc([N-]C(C)=O)cc1", "atom": "N", "deprotonation_enthalpy_kj_per_mol": 1463}
{"ion_formed": "[CH2-]C(=O)Nc1ccc(OC)cc1", "atom": "C", "deprotonation_enthalpy_kj_per_mol": 1545}

COc1ccc(OP(=O)(O)O)cc1

{"ion_formed": "COc1ccc(OP(=O)([O-])O)cc1", "atom": "O", "deprotonation_enthalpy_kj_per_mol": 1354}